Conformers of C[Si](C)(CS)[C@@]1(/C=N/O)CC[C@@H]2SCC[C@@H]2C1, calculated (gas phase, atoms numbered as in the SMILES, hydrogens last, ±0.1 kcal/mol):

conformer,shape,ΔE (kcal/mol)
1,C1-Si2-C4-S5 -59°; Si2-C4-S5-H26 57°; C1-Si2-C6-C7 -61°; Si2-C6-C7-N8 98°; C7-N8-O9-H28 -178°; Si2 on C6 equatorial; C7 on C6 axial; S13 on C12 equatorial; C15 on C16 axial,0.00
2,C1-Si2-C4-S5 61°; Si2-C4-S5-H26 -180°; C1-Si2-C6-C7 -45°; Si2-C6-C7-N8 97°; C7-N8-O9-H28 -179°; Si2 on C6 equatorial; C7 on C6 axial; S13 on C12 equatorial; C15 on C16 axial,0.05
3,C1-Si2-C4-S5 155°; Si2-C4-S5-H26 45°; C1-Si2-C6-C7 164°; Si2-C6-C7-N8 94°; C7-N8-O9-H28 -178°; Si2 on C6 equatorial; C7 on C6 axial; S13 on C12 equatorial; C15 on C16 axial,0.18
4,C1-Si2-C4-S5 -179°; Si2-C4-S5-H26 -177°; C1-Si2-C6-C7 -40°; Si2-C6-C7-N8 -87°; C7-N8-O9-H28 178°; Si2 on C6 equatorial; C7 on C6 axial; S13 on C12 equatorial; C15 on C16 axial,0.34
5,C1-Si2-C4-S5 36°; Si2-C4-S5-H26 -52°; C1-Si2-C6-C7 171°; Si2-C6-C7-N8 96°; C7-N8-O9-H28 -178°; Si2 on C6 equatorial; C7 on C6 axial; S13 on C12 equatorial; C15 on C16 axial,0.48